# Enthalpies of isomers, computed (gas phase, 298.15 K)

## C11H23N3OS (±1.1 kJ/mol)

{"isomer": "CN(CO)[C@H]1C[C@@H](NN)CC[C@H]2SCC[C@H]21", "delta_h_relative_to_the_lowest_isomer_listed_kj_per_mol": 20}
{"isomer": "CN(CO)[C@H]1C[C@H](NN)CC[C@@H]2SCC[C@@H]12", "delta_h_relative_to_the_lowest_isomer_listed_kj_per_mol": 9}
{"isomer": "CN(CO)[C@H]1C[C@@H](NN)CC[C@H]2SCC[C@@H]21", "delta_h_relative_to_the_lowest_isomer_listed_kj_per_mol": 0}
{"isomer": "CN(CO)[C@H]1C[C@H](NN)CC[C@@H]2SCC[C@H]12", "delta_h_relative_to_the_lowest_isomer_listed_kj_per_mol": 5}

## C8H12O2S (±0.9 kJ/mol)

{"isomer": "C=C/C=C/[C@H](OC=C)[S@](C)=O", "delta_h_relative_to_the_lowest_isomer_listed_kj_per_mol": 3}
{"isomer": "C=C/C=C/[C@H](OC=C)[S@@](C)=O", "delta_h_relative_to_the_lowest_isomer_listed_kj_per_mol": 0}
{"isomer": "C=C/C=C\\[C@H](OC=C)[S@](C)=O", "delta_h_relative_to_the_lowest_isomer_listed_kj_per_mol": 5}
{"isomer": "C=C/C=C\\[C@H](OC=C)[S@@](C)=O", "delta_h_relative_to_the_lowest_isomer_listed_kj_per_mol": 6}

## C9H18N4O2Si (±3 kJ/mol)

{"isomer": "CN(CO[Si](C)(C)C)c1n[nH]cc1/C=N\\O", "delta_h_relative_to_the_lowest_isomer_listed_kj_per_mol": 0}
{"isomer": "CNc1nncc(NO[Si](C)(C)C)c1CO", "delta_h_relative_to_the_lowest_isomer_listed_kj_per_mol": 42}

## C10H9F2NO2 (±3 kJ/mol)

{"isomer": "O=C(CC(F)F)O/N=C/c1ccccc1", "delta_h_relative_to_the_lowest_isomer_listed_kj_per_mol": 114}
{"isomer": "O=[N+]([O-])c1ccc(/C=C/CC(F)F)cc1", "delta_h_relative_to_the_lowest_isomer_listed_kj_per_mol": 273}
{"isomer": "O=C(/C=C/c1ccncc1)OCC(F)F", "delta_h_relative_to_the_lowest_isomer_listed_kj_per_mol": 28}
{"isomer": "Nc1ccc(C(=O)CC(=O)C(F)F)cc1", "delta_h_relative_to_the_lowest_isomer_listed_kj_per_mol": 0}

## C9H16S (±0.8 kJ/mol)

{"isomer": "C=C[C@H]1CCC[C@H](SC)C1", "delta_h_relative_to_the_lowest_isomer_listed_kj_per_mol": 3}
{"isomer": "C=C[C@H]1CCC[C@@H](SC)C1", "delta_h_relative_to_the_lowest_isomer_listed_kj_per_mol": 0}

## C7H12F3NOSi (±1 kJ/mol)

{"isomer": "C[Si](C)(C)/N=C\\C=C/OC(F)(F)F", "delta_h_relative_to_the_lowest_isomer_listed_kj_per_mol": 15}
{"isomer": "C[Si](C)(C)/N=C/C=C\\OC(F)(F)F", "delta_h_relative_to_the_lowest_isomer_listed_kj_per_mol": 0}
{"isomer": "C[Si](C)(C)/N=C\\C=C\\OC(F)(F)F", "delta_h_relative_to_the_lowest_isomer_listed_kj_per_mol": 11}
{"isomer": "C[Si](C)(C)/N=C/C=C/OC(F)(F)F", "delta_h_relative_to_the_lowest_isomer_listed_kj_per_mol": 3}

## C10H18F3N3O (±1.1 kJ/mol)

{"isomer": "CC(=O)N[C@]1(N)C[C@@](N)(C(F)F)CCC[C@H]1F", "delta_h_relative_to_the_lowest_isomer_listed_kj_per_mol": 0}
{"isomer": "CC(=O)N[C@]1(N)C[C@](N)(C(F)F)CCC[C@H]1F", "delta_h_relative_to_the_lowest_isomer_listed_kj_per_mol": 14}
{"isomer": "CC(=O)N[C@]1(N)C[C@@](N)(C(F)F)CCC[C@@H]1F", "delta_h_relative_to_the_lowest_isomer_listed_kj_per_mol": 7}

## C15H19N7O2 (±1.4 kJ/mol)

{"isomer": "CC(C)(C)[C@H](N)[C@H](C(=O)NCc1cnc(C#N)nn1)c1ccon1", "delta_h_relative_to_the_lowest_isomer_listed_kj_per_mol": 2}
{"isomer": "CC(C)(C)[C@H](N)[C@@H](C(=O)NCc1cnc(C#N)nn1)c1ccon1", "delta_h_relative_to_the_lowest_isomer_listed_kj_per_mol": 0}